Vibrations, computed (isolated molecules, harmonic)

NNc1ccccc1C(F)(F)CO, C8H10F2N2O:

Harmonic vibrations (cm^-1): 54, 84, 120, 136, 183, 207, 253, 271, 305, 329, 335, 370, 385, 437, 476, 539, 543, 579, 606, 637, 668, 741, 769, 772, 852, 874, 942, 944, 969, 997, 1044, 1077, 1095, 1107, 1133, 1181, 1191, 1196, 1234, 1290, 1320, 1326, 1336, 1348, 1394, 1427, 1486, 1500, 1507, 1552, 1635, 1659, 1692, 3055, 3133, 3189, 3207, 3214, 3223, 3451, 3566, 3632, 3819
Zero-point energy: 113.8 kcal/mol
Entropy at 298.15 K (vibrations below 60 cm^-1 counted as 60): 448.4 J/(mol K)
Rotational constants (GHz): 1.011, 0.721, 0.532

Oc1ccnc(-c2ccc(C(F)(F)F)cc2)n1, C11H7F3N2O:

Harmonic vibrations (cm^-1): 4, 33, 49, 97, 130, 197, 208, 224, 241, 354, 377, 408, 416, 450, 452, 502, 506, 547, 566, 588, 602, 644, 678, 696, 742, 762, 796, 808, 847, 863, 881, 936, 993, 1006, 1006, 1008, 1036, 1089, 1099, 1123, 1126, 1178, 1196, 1205, 1211, 1277, 1308, 1336, 1345, 1357, 1387, 1436, 1450, 1498, 1559, 1619, 1632, 1653, 1668, 3186, 3207, 3208, 3225, 3226, 3238, 3781
Zero-point energy: 105.0 kcal/mol
Entropy at 298.15 K (vibrations below 60 cm^-1 counted as 60): 484.4 J/(mol K)
Rotational constants (GHz): 1.525, 0.189, 0.173

O=C/C=C\[C@@H](O)c1ccccc1, C10H10O2:

Harmonic vibrations (cm^-1): 27, 55, 97, 149, 184, 217, 275, 327, 387, 407, 408, 483, 516, 589, 626, 630, 711, 749, 755, 790, 863, 888, 930, 959, 992, 1002, 1008, 1018, 1020, 1043, 1051, 1087, 1122, 1173, 1197, 1226, 1230, 1250, 1322, 1340, 1357, 1412, 1435, 1451, 1485, 1536, 1634, 1650, 1658, 1733, 2974, 3006, 3161, 3162, 3182, 3183, 3194, 3206, 3224, 3746
Zero-point energy: 110.8 kcal/mol
Entropy at 298.15 K (vibrations below 60 cm^-1 counted as 60): 427.8 J/(mol K)
Rotational constants (GHz): 2.567, 0.494, 0.444

C[C@@H](C=O)Oc1c[nH]cn1, C6H8N2O2:

Harmonic vibrations (cm^-1): 41, 55, 124, 172, 237, 277, 310, 350, 409, 416, 522, 613, 652, 673, 728, 745, 818, 894, 914, 945, 965, 1020, 1085, 1120, 1152, 1154, 1166, 1253, 1326, 1328, 1349, 1361, 1401, 1414, 1494, 1496, 1508, 1521, 1625, 1789, 2948, 3053, 3074, 3136, 3151, 3273, 3302, 3682
Zero-point energy: 88.7 kcal/mol
Entropy at 298.15 K (vibrations below 60 cm^-1 counted as 60): 401.5 J/(mol K)
Rotational constants (GHz): 3.003, 0.861, 0.703

C[S@@](=O)c1ccc([S@@](C)=O)o1, C6H8O3S2:

Harmonic vibrations (cm^-1): 40, 50, 93, 100, 145, 181, 231, 234, 241, 274, 327, 356, 374, 449, 497, 516, 622, 658, 690, 691, 830, 890, 929, 944, 951, 952, 976, 977, 1015, 1124, 1128, 1136, 1182, 1223, 1328, 1329, 1353, 1454, 1454, 1468, 1469, 1521, 1604, 3044, 3044, 3154, 3155, 3162, 3162, 3271, 3281
Zero-point energy: 84.7 kcal/mol
Entropy at 298.15 K (vibrations below 60 cm^-1 counted as 60): 452.1 J/(mol K)
Rotational constants (GHz): 2.271, 0.412, 0.385